Enthalpies of isomers of C13H14O (computed, isolated molecules, 298.15 K, machine-learned potential, ±0.2 kcal/mol)

{"isomer": "O=Cc1cccc(/C=C\\CC2CC2)c1", "delta_h_relative_to_the_lowest_isomer_listed_kcal_per_mol": 1.9}
{"isomer": "O=Cc1cccc(/C=C/CC2CC2)c1", "delta_h_relative_to_the_lowest_isomer_listed_kcal_per_mol": 0.0}